Calculated bond dissociation enthalpy by substituent (gas phase, 298.15 K, ±0.02 eV):

substituent: molecule | product | bond dissociation enthalpy (eV)
- chloro: C[Si](C)(C)CCCCl | [CH2]C[Si](C)(C)C + [CH2]Cl | 3.745
- 2-oxopropyl: CC(=O)CCCC[Si](C)(C)C | [CH2]CC(C)=O + [CH2]C[Si](C)(C)C | 3.751
- H: CCC[Si](C)(C)C | [CH3] + [CH2]C[Si](C)(C)C | 3.754
- methoxymethyl: COCCCC[Si](C)(C)C | [CH2]COC + [CH2]C[Si](C)(C)C | 3.782
- propargyl: C#CCCCC[Si](C)(C)C | C#CC[CH2] + [CH2]C[Si](C)(C)C | 3.795

- methylthio: CSC1CCCCC1 | CSC1[CH]CCCC1 + [H] | 4.288
- ethyl: CCC1CCCCC1 | CCC1[CH]CCCC1 + [H] | 4.292
- formyl: O=CC1CCCCC1 | O=CC1[CH]CCCC1 + [H] | 4.312
- methoxy: COC1CCCCC1 | COC1[CH]CCCC1 + [H] | 4.317
- hydroxy: OC1CCCCC1 | OC1[CH]CCCC1 + [H] | 4.325

- carboxy: O=C(O)CCc1cccc(S)c1 | O=C(O)CCc1[c]ccc(S)c1 + [H] | 4.903
- hydroxymethyl: OCCCc1cccc(S)c1 | OCCCc1[c]ccc(S)c1 + [H] | 4.905
- isopropyl: CC(C)CCc1cccc(S)c1 | CC(C)CCc1[c]ccc(S)c1 + [H] | 4.906
- amino: NCCc1cccc(S)c1 | NCCc1[c]ccc(S)c1 + [H] | 4.908
- dimethylamino: CN(C)CCc1cccc(S)c1 | CN(C)CCc1[c]ccc(S)c1 + [H] | 4.913